Electron affinities of radicals (computed, gas phase, 298.15 K, from a machine-learned potential, ±0.4 kcal/mol)

radical: anion, electron affinity (kcal/mol)
CSCC(C)(C)[O]: CSCC(C)(C)[O-], 52.1